Computed positions (Å), relaxed molecules. Atoms in the order of the SMILES, hydrogens last

## CN(/C=C/CO)CN

Bonds of each atom but hydrogen, with their lengths:
C1: N2 1.444, H9 1.088, H10 1.088, H11 1.097
N2: C1 1.444, C3 1.380, C7 1.455
C3: N2 1.380, C4 1.345, H12 1.085
C4: C3 1.345, C5 1.492, H13 1.082
C5: C4 1.492, O6 1.428, H14 1.089, H15 1.095
O6: C5 1.428, H16 0.960
C7: N2 1.455, N8 1.450, H17 1.088, H18 1.090
N8: C7 1.450, H19 1.011, H20 1.011

Angles: C1–N2–C3 117°, C1–N2–C7 116°, C3–N2–C7 116°, N2–C3–C4 128°, C3–C4–C5 121°, C4–C5–O6 113°, N2–C7–N8 118°

atom x y z
C1 0.677 1.104 -1.415
N2 0.176 1.065 -0.061
C3 0.113 -0.172 0.548
C4 0.582 -1.342 0.080
C5 0.547 -2.577 0.916
O6 1.847 -3.007 1.320
C7 -0.923 1.972 0.233
N8 -2.195 1.715 -0.413
H9 1.686 0.697 -1.445
H10 0.712 2.139 -1.749
H11 0.058 0.525 -2.112
H12 -0.355 -0.148 1.527
H13 1.051 -1.412 -0.892
H14 0.137 -3.418 0.359
H15 -0.090 -2.412 1.791
H16 2.298 -2.238 1.675
H17 -1.079 1.949 1.310
H18 -0.605 2.978 -0.039
H19 -2.121 1.805 -1.417
H20 -2.515 0.777 -0.214

## CC(=O)OC1CCN([N+](=O)[O-])CC1

Bonds of each atom but hydrogen, with their lengths:
C1: C2 1.498, H14 1.088, H15 1.084, H16 1.087
C2: C1 1.498, O3 1.205, O4 1.348
O3: C2 1.205
O4: C2 1.348, C5 1.439
C5: O4 1.439, C6 1.516, C13 1.520, H17 1.092
C6: C5 1.516, C7 1.526, H18 1.089, H19 1.092
C7: C6 1.526, N8 1.464, H20 1.083, H21 1.090
N8: C7 1.464, N9 1.393, C12 1.463
N9: N8 1.393, O10 1.219, O11 1.220
O10: N9 1.219
O11: N9 1.220
C12: N8 1.463, C13 1.525, H22 1.084, H23 1.091
C13: C5 1.520, C12 1.525, H24 1.089, H25 1.092

Angles: C1–C2–O3 126°, C1–C2–O4 111°, O3–C2–O4 124°, C2–O4–C5 116°, O4–C5–C6 107°, O4–C5–C13 110°, C6–C5–C13 111°, C5–C6–C7 110°, C6–C7–N8 111°, C7–N8–N9 114°, C7–N8–C12 113°, N9–N8–C12 114°, N8–N9–O10 117°, N8–N9–O11 117°, O10–N9–O11 126°, N8–C12–C13 111°, C5–C13–C12 110°

atom x y z
C1 -1.823 -0.777 3.450
C2 -1.800 -0.586 1.964
O3 -2.664 -0.929 1.198
O4 -0.664 0.029 1.579
C5 -0.514 0.250 0.165
C6 0.482 1.381 0.002
C7 0.776 1.606 -1.478
N8 1.226 0.372 -2.125
N9 2.541 0.023 -1.824
O10 3.296 0.924 -1.502
O11 2.849 -1.150 -1.959
C12 0.271 -0.728 -1.988
C13 -0.034 -1.018 -0.522
H14 -0.974 -1.388 3.751
H15 -2.751 -1.258 3.737
H16 -1.729 0.186 3.946
H17 -1.487 0.537 -0.239
H18 0.089 2.294 0.447
H19 1.408 1.129 0.523
H20 1.523 2.375 -1.629
H21 -0.130 1.895 -2.011
H22 0.661 -1.600 -2.500
H23 -0.628 -0.397 -2.509
H24 -0.795 -1.793 -0.447
H25 0.871 -1.375 -0.026

## N[C@@H](O)/C=C/C(=O)c1ccc(Cl)cc1

Bonds of each atom but hydrogen, with their lengths:
N1: C2 1.454, H15 1.012, H16 1.010
C2: N1 1.454, O3 1.407, C4 1.497, H17 1.096
O3: C2 1.407, H18 0.961
C4: C2 1.497, C5 1.334, H19 1.084
C5: C4 1.334, C6 1.486, H20 1.079
C6: C5 1.486, O7 1.219, C8 1.494
O7: C6 1.219
C8: C6 1.494, C9 1.395, C14 1.396
C9: C8 1.395, C10 1.390, H21 1.080
C10: C9 1.390, C11 1.387, H22 1.080
C11: C10 1.387, Cl12 1.728, C13 1.392
Cl12: C11 1.728
C13: C11 1.392, C14 1.385, H23 1.081
C14: C8 1.396, C13 1.385, H24 1.081

Angles: N1–C2–O3 109°, N1–C2–C4 113°, O3–C2–C4 109°, C2–C4–C5 125°, C4–C5–C6 120°, C5–C6–O7 121°, C5–C6–C8 119°, O7–C6–C8 120°, C6–C8–C9 123°, C6–C8–C14 118°, C9–C8–C14 119°, C8–C9–C10 121°, C9–C10–C11 119°, C10–C11–Cl12 119°, C10–C11–C13 121°, Cl12–C11–C13 119°, C11–C13–C14 119°, C8–C14–C13 121°

atom x y z
N1 -3.979 -1.610 0.972
C2 -3.227 -1.395 -0.254
O3 -3.476 -0.093 -0.726
C4 -1.750 -1.570 -0.081
C5 -0.845 -0.605 -0.254
C6 0.595 -0.887 -0.021
O7 0.991 -2.019 0.198
C8 1.566 0.248 -0.064
C9 1.171 1.585 -0.029
C10 2.117 2.603 -0.038
C11 3.463 2.273 -0.094
Cl12 4.645 3.533 -0.112
C13 3.880 0.946 -0.133
C14 2.927 -0.059 -0.111
H15 -3.489 -1.213 1.763
H16 -4.116 -2.595 1.148
H17 -3.586 -2.139 -0.974
H18 -4.408 0.071 -0.558
H19 -1.417 -2.554 0.230
H20 -1.164 0.373 -0.579
H21 0.126 1.851 0.024
H22 1.819 3.640 -0.002
H23 4.935 0.716 -0.177
H24 3.220 -1.099 -0.129